Reaction enthalpies from bond strengths, calculated (gas phase, 298.15 K, bond dissociation enthalpies in kJ/mol, ±2 kJ/mol)

NCCC(N)C(N)=O + chloromethane (CCl) → CC(=O)C(N)CCN + NCl; broken C-N in NCCC(N)C(N)=O 422.0, C-Cl in chloromethane (CCl) 349.7; formed C-C in CC(=O)C(N)CCN 350.2, N-Cl in NCl 256.4; ΔH 771.7 - 606.6 = 165.1 kJ/mol

O=CCC(=O)C[N+](=O)[O-] + water (O) → O=C(O)CC(=O)C[N+](=O)[O-] + hydrogen ([H][H]); broken C-H in O=CCC(=O)C[N+](=O)[O-] 377.4, O-H in water (O) 496.4; formed C-O in O=C(O)CC(=O)C[N+](=O)[O-] 460.6, H-H in hydrogen ([H][H]) 435.4; ΔH 873.8 - 896.0 = -22.2 kJ/mol